## Computed geometry (gas phase, Å, at the energy minimum)

16
C6H6ClNO2
H 1.8004 -1.5970 1.0280
O -1.5338 1.9163 -0.0617
H -1.1788 0.1775 -1.3085
O -0.4993 2.8235 1.6998
C 0.4031 -0.2653 0.0090
H 0.7352 -3.4935 -0.6164
C -0.4559 -1.8156 -1.3368
C 0.4806 -2.4506 -0.5669
H 1.3339 1.6639 -0.0644
C 1.0269 -1.4555 0.2928
N -0.4938 -0.4938 -1.0040
C -0.5867 1.9501 0.6839
Cl -1.5004 -2.4312 -2.5386
C 0.6472 1.0946 0.5712
H 1.1202 1.0123 1.5461
H -1.2990 3.3644 1.6664

Structure: O=C(O)Cc1ccc(Cl)[nH]1